**Electron affinities of radicals, computed (isolated molecules, 298.15 K, from a machine-learned potential, ±0.5 kcal/mol)**

radical	anion	electron affinity (kcal/mol)
C#CCC([O])=CC(C)=O	C#CCC([O-])=CC(C)=O	68.7
C#CCC([O])=CC(=O)CC1CC1	C#CCC([O-])=CC(=O)CC1CC1	69.9
C#CCC(O)=CC(=O)[CH]S(C)=O	C#CCC(O)=CC(=O)[CH-]S(C)=O	71.0
C#CCC([O])=CC(=O)Cc1ccccc1	C#CCC([O-])=CC(=O)Cc1ccccc1	72.8
[C]#CCC(O)=CC(C)=O	[C-]#CCC(O)=CC(C)=O	79.0
[C]#CCC(O)=CC(=O)CC1CC1	[C-]#CCC(O)=CC(=O)CC1CC1	79.4
C#CCC([O])=CC(=O)CS(C)=O	C#CCC([O-])=CC(=O)CS(C)=O	79.8
[C]#CCC(O)=CC(=O)Cc1ccccc1	[C-]#CCC(O)=CC(=O)Cc1ccccc1	80.2
[C]#CCC(O)=CC(=O)CS(C)=O	[C-]#CCC(O)=CC(=O)CS(C)=O	83.3